Computed bond strengths of COCCc1cccc(C=O)c1 (gas phase, 298.15 K, ±0.5 kcal/mol)

bond: radicals formed; bond dissociation enthalpy (kcal/mol)
C-O: methyl radical ([CH3]) + [O]CCc1cccc(C=O)c1; 84.0
C-O: methoxy radical (C[O]) + [CH2]Cc1cccc(C=O)c1; 86.7
C-C: [CH2]OC + [CH2]c1cccc(C=O)c1; 75.2
C-C: [CH2]COC + O=Cc1c[c]ccc1; 104.2
C-C: COCCc1c[c]ccc1 + formyl radical ([CH]=O); 99.3
C-H: [CH2]OCCc1cccc(C=O)c1 + hydrogen atom ([H]); 96.4
C-H: CO[CH]Cc1cccc(C=O)c1 + hydrogen atom ([H]); 95.2
C-H: COC[CH]c1cccc(C=O)c1 + hydrogen atom ([H]); 89.9
C-H: COCCc1[c]ccc(C=O)c1 + hydrogen atom ([H]); 112.6
C-H: COCCc1c[c]cc(C=O)c1 + hydrogen atom ([H]); 112.8
C-H: COCCc1cc[c]c(C=O)c1 + hydrogen atom ([H]); 113.5
C-H: COCCc1cccc([C]=O)c1 + hydrogen atom ([H]); 90.9
C-H: COCCc1[c]c(C=O)ccc1 + hydrogen atom ([H]); 113.3